## Computed vibrations (gas phase, harmonic)

### CC(C)(C)[C@@H](C(N)=O)c1ccccc1, C12H17NO

Harmonic vibrations (cm^-1): 32, 57, 72, 90, 158, 186, 236, 256, 269, 278, 293, 303, 311, 329, 339, 400, 410, 415, 473, 502, 570, 617, 626, 657, 715, 746, 763, 812, 862, 866, 917, 933, 952, 955, 966, 990, 995, 1012, 1019, 1050, 1053, 1062, 1097, 1106, 1173, 1204, 1206, 1223, 1249, 1269, 1286, 1316, 1345, 1368, 1400, 1401, 1417, 1430, 1484, 1488, 1494, 1497, 1509, 1517, 1530, 1531, 1627, 1630, 1651, 1758, 3020, 3022, 3026, 3036, 3095, 3099, 3104, 3113, 3117, 3144, 3167, 3182, 3192, 3203, 3210, 3598, 3739
Zero-point energy: 704.7 kJ/mol
Entropy at 298.15 K (vibrations below 60 cm^-1 counted as 60): 489.7 J/(mol K)
Rotational constants (GHz): 1.020, 0.538, 0.464

### CC(C)(C)[C@@H](CCO)c1ccccc1, C13H20O

Harmonic vibrations (cm^-1): 43, 52, 62, 96, 122, 182, 214, 244, 265, 268, 281, 294, 313, 322, 328, 388, 394, 417, 429, 499, 512, 568, 617, 631, 715, 726, 780, 810, 865, 876, 909, 927, 947, 951, 960, 968, 991, 1006, 1017, 1030, 1044, 1050, 1061, 1085, 1101, 1123, 1173, 1194, 1202, 1210, 1229, 1242, 1270, 1284, 1314, 1348, 1351, 1382, 1392, 1400, 1403, 1404, 1420, 1429, 1483, 1487, 1489, 1494, 1495, 1512, 1514, 1517, 1526, 1531, 1629, 1651, 3017, 3023, 3027, 3032, 3037, 3043, 3092, 3095, 3099, 3102, 3105, 3113, 3116, 3119, 3162, 3178, 3188, 3195, 3207, 3833
Zero-point energy: 796.9 kJ/mol
Entropy at 298.15 K (vibrations below 60 cm^-1 counted as 60): 499.1 J/(mol K)
Rotational constants (GHz): 0.842, 0.573, 0.442

### CC(C)(C)[C@@H](CF)c1ccccc1, C12H17F

Harmonic vibrations (cm^-1): 44, 72, 92, 114, 180, 238, 249, 278, 287, 290, 304, 315, 356, 389, 397, 414, 434, 534, 580, 626, 676, 716, 775, 792, 804, 864, 890, 935, 949, 955, 963, 979, 992, 1008, 1018, 1033, 1051, 1055, 1080, 1102, 1119, 1173, 1206, 1210, 1226, 1257, 1267, 1292, 1323, 1345, 1352, 1384, 1400, 1403, 1422, 1434, 1487, 1487, 1494, 1497, 1512, 1513, 1521, 1532, 1534, 1629, 1653, 2997, 3022, 3025, 3038, 3065, 3095, 3099, 3107, 3111, 3115, 3120, 3141, 3167, 3182, 3191, 3204, 3215
Zero-point energy: 690.3 kJ/mol
Entropy at 298.15 K (vibrations below 60 cm^-1 counted as 60): 463.8 J/(mol K)
Rotational constants (GHz): 1.279, 0.583, 0.497

### CC(C)(C)C(c1ccccc1)C(C)(C)C, C15H24

Harmonic vibrations (cm^-1): 57, 69, 81, 105, 177, 198, 224, 240, 270, 278, 282, 292, 306, 308, 327, 332, 342, 367, 386, 414, 416, 423, 432, 480, 558, 561, 626, 646, 719, 755, 773, 809, 842, 864, 908, 925, 941, 943, 952, 953, 958, 962, 987, 991, 1005, 1019, 1034, 1050, 1054, 1060, 1067, 1104, 1172, 1194, 1205, 1214, 1222, 1240, 1250, 1264, 1284, 1306, 1346, 1362, 1385, 1397, 1401, 1403, 1405, 1429, 1435, 1483, 1485, 1487, 1490, 1493, 1496, 1501, 1510, 1512, 1517, 1524, 1528, 1532, 1536, 1627, 1649, 2995, 3023, 3027, 3031, 3033, 3037, 3040, 3093, 3094, 3099, 3101, 3104, 3110, 3117, 3123, 3124, 3130, 3143, 3161, 3164, 3180, 3189, 3204, 3213
Zero-point energy: 931.3 kJ/mol
Entropy at 298.15 K (vibrations below 60 cm^-1 counted as 60): 512.4 J/(mol K)
Rotational constants (GHz): 0.846, 0.489, 0.408

### CC(C)(C)[C@@H](c1ccccc1)C(F)(F)F, C12H15F3

Harmonic vibrations (cm^-1): 28, 64, 72, 87, 168, 182, 244, 263, 279, 293, 295, 310, 320, 330, 347, 397, 410, 416, 484, 525, 546, 575, 626, 646, 713, 720, 763, 805, 844, 863, 898, 931, 950, 956, 967, 974, 992, 1008, 1020, 1050, 1054, 1063, 1105, 1140, 1174, 1184, 1206, 1211, 1237, 1261, 1275, 1295, 1312, 1344, 1365, 1400, 1405, 1409, 1437, 1488, 1490, 1495, 1497, 1514, 1519, 1530, 1535, 1632, 1654, 3028, 3036, 3042, 3045, 3102, 3109, 3113, 3121, 3130, 3139, 3172, 3185, 3195, 3206, 3213
Zero-point energy: 648.6 kJ/mol
Entropy at 298.15 K (vibrations below 60 cm^-1 counted as 60): 491.2 J/(mol K)
Rotational constants (GHz): 0.882, 0.491, 0.407

### CC(C)(C)[C@@H](c1ccccc1)C(F)F, C12H16F2

Harmonic vibrations (cm^-1): 39, 64, 78, 99, 170, 180, 246, 257, 274, 290, 292, 316, 326, 342, 395, 406, 416, 473, 523, 562, 594, 626, 713, 730, 775, 801, 834, 863, 930, 948, 955, 964, 974, 987, 992, 1008, 1021, 1044, 1054, 1060, 1105, 1106, 1172, 1174, 1208, 1209, 1233, 1259, 1275, 1312, 1341, 1353, 1388, 1401, 1405, 1415, 1424, 1433, 1488, 1489, 1497, 1497, 1513, 1520, 1530, 1535, 1631, 1653, 3019, 3024, 3027, 3041, 3098, 3102, 3106, 3112, 3118, 3118, 3139, 3169, 3183, 3193, 3206, 3221
Zero-point energy: 670.3 kJ/mol
Entropy at 298.15 K (vibrations below 60 cm^-1 counted as 60): 480.3 J/(mol K)
Rotational constants (GHz): 0.965, 0.551, 0.461